Computed bond dissociation enthalpies (gas phase, 298.15 K, ±0.03 eV):

**C=Cc1c(CC(S)c2nnon2)nc(SC)c2ccccc12**

| bond | radicals formed | bond dissociation enthalpy (eV) |
| --- | --- | --- |
| C-C | [CH]=C + CSc1nc(CC(S)c2nnon2)[c]c2ccccc12 | 4.977 |
| C-H | C=Cc1c(CC(S)c2nnon2)nc(SC)c2c[c]ccc12 + [H] | 4.909 |
| C-H | C=Cc1c(CC(S)c2nnon2)nc(SC)c2[c]cccc12 + [H] | 4.886 |
| C-H | C=Cc1c(CC(S)c2nnon2)nc(SC)c2ccc[c]c12 + [H] | 4.853 |
| C-H | C=Cc1c(CC(S)c2nnon2)nc(SC)c2cc[c]cc12 + [H] | 4.849 |
| C-H | [CH]=Cc1c(CC(S)c2nnon2)nc(SC)c2ccccc12 + [H] | 4.789 |
| C-C | C=Cc1c(C[CH]S)nc(SC)c2ccccc12 + [c]1nnon1 | 4.739 |
| C-C | C=Cc1[c]nc(SC)c2ccccc12 + [CH2]C(S)c1nnon1 | 4.330 |
| C-H | C=[C]c1c(CC(S)c2nnon2)nc(SC)c2ccccc12 + [H] | 4.180 |
| C-H | [CH2]Sc1nc(CC(S)c2nnon2)c(C=C)c2ccccc12 + [H] | 4.077 |
| S-H | C=Cc1c(CC([S])c2nnon2)nc(SC)c2ccccc12 + [H] | 3.805 |
| C-H | C=Cc1c([CH]C(S)c2nnon2)nc(SC)c2ccccc12 + [H] | 3.759 |
| C-S | C=Cc1c(CC(S)c2nnon2)n[c]c2ccccc12 + C[S] | 3.651 |
| C-H | C=Cc1c(C[C](S)c2nnon2)nc(SC)c2ccccc12 + [H] | 3.634 |
| C-S | C=Cc1c(CC(S)c2nnon2)nc([S])c2ccccc12 + [CH3] | 3.182 |
| C-S | C=Cc1c(C[CH]c2nnon2)nc(SC)c2ccccc12 + [SH] | 2.807 |
| C-C | [CH2]c1nc(SC)c2ccccc2c1C=C + S[CH]c1nnon1 | 2.691 |

**C=Cc1c(Cl)sc(C(C)=O)c1C(N)=O**

| bond | radicals formed | bond dissociation enthalpy (eV) |
| --- | --- | --- |
| C-C | [CH]=C + CC(=O)c1sc(Cl)[c]c1C(N)=O | 5.129 |
| N-H | C=Cc1c(Cl)sc(C(C)=O)c1C([NH])=O + [H] | 4.877 |
| C-H | [CH]=Cc1c(Cl)sc(C(C)=O)c1C(N)=O + [H] | 4.776 |
| C-H | C=[C]c1c(Cl)sc(C(C)=O)c1C(N)=O + [H] | 4.481 |
| C-C | C=Cc1c(C(N)=O)[c]sc1Cl + C[C]=O | 4.375 |
| C-N | C=Cc1c(Cl)sc(C(C)=O)c1[C]=O + [NH2] | 4.242 |
| C-C | C=Cc1[c]c(C(C)=O)sc1Cl + N[C]=O | 4.203 |
| C-Cl | C=Cc1[c]sc(C(C)=O)c1C(N)=O + [Cl] | 4.176 |
| C-H | [CH2]C(=O)c1sc(Cl)c(C=C)c1C(N)=O + [H] | 4.146 |
| C-C | C=Cc1c(Cl)sc([C]=O)c1C(N)=O + [CH3] | 3.694 |